Conformers (computed, isolated molecules, atoms numbered as in the SMILES, hydrogens last, ±0.4 kJ/mol):

O=[N+]([O-])[C@@H]1NCC[C@@H]1Cl:

conformer,shape,energy above the lowest (kJ/mol)
1,O1-N2-C4-N5 -145°,0.00
2,O1-N2-C4-N5 -137°,6.33
3,O1-N2-C4-N5 -172°,15.36

O=[N+]([O-])[C@@H]1NCCC[C@@H]1/C=N/O:

conformer,shape,energy above the lowest (kJ/mol)
1,O1-N2-C4-N5 27°; C8-C9-C10-N11 0°; C10-N11-O12-H23 -179°; N2 on C4 equatorial; C10 on C9 axial,0.00
2,O1-N2-C4-N5 -150°; C8-C9-C10-N11 115°; C10-N11-O12-H23 -177°; N2 on C4 equatorial; C10 on C9 axial,2.46
3,O1-N2-C4-N5 53°; C8-C9-C10-N11 120°; C10-N11-O12-H23 -179°; N2 on C4 axial; C10 on C9 equatorial,3.00
4,O1-N2-C4-N5 41°; C8-C9-C10-N11 -4°; C10-N11-O12-H23 178°; N2 on C4 axial; C10 on C9 equatorial,5.39
5,O1-N2-C4-N5 146°; C8-C9-C10-N11 -160°; C10-N11-O12-H23 -177°,13.25

O=[N+]([O-])[C@@H]1NCCC[C@H]1/C=N/O:

conformer,shape,energy above the lowest (kJ/mol)
1,O1-N2-C4-N5 157°; C8-C9-C10-N11 -120°; C10-N11-O12-H23 180°; N2 on C4 axial; C10 on C9 axial,0.00
2,O1-N2-C4-N5 -19°; C8-C9-C10-N11 -15°; C10-N11-O12-H23 -180°; N2 on C4 axial; C10 on C9 axial,0.87
3,O1-N2-C4-N5 -17°; C8-C9-C10-N11 139°; C10-N11-O12-H23 178°; N2 on C4 axial; C10 on C9 axial,2.18
4,O1-N2-C4-N5 109°; C8-C9-C10-N11 105°; C10-N11-O12-H23 -177°; N2 on C4 equatorial; C10 on C9 equatorial,12.08
5,O1-N2-C4-N5 45°; C8-C9-C10-N11 -120°; C10-N11-O12-H23 177°; N2 on C4 equatorial; C10 on C9 equatorial,12.67

O=[N+]([O-])[C@@H]1NCCC[C@H]1/C=N\O:

conformer,shape,energy above the lowest (kJ/mol)
1,O1-N2-C4-N5 152°; C8-C9-C10-N11 -163°; C10-N11-O12-H23 178°; N2 on C4 axial; C10 on C9 axial,0.00
2,O1-N2-C4-N5 -141°; C8-C9-C10-N11 -142°; C10-N11-O12-H23 -177°; N2 on C4 equatorial; C10 on C9 equatorial,17.15
3,O1-N2-C4-N5 -60°; C8-C9-C10-N11 65°; C10-N11-O12-H23 179°; N2 on C4 equatorial; C10 on C9 equatorial,17.58
4,O1-N2-C4-N5 53°; C8-C9-C10-N11 65°; C10-N11-O12-H23 176°; N2 on C4 equatorial; C10 on C9 equatorial,20.06
5,O1-N2-C4-N5 15°; C8-C9-C10-N11 -165°; C10-N11-O12-H23 177°; N2 on C4 axial; C10 on C9 axial,22.47

O=[N+]([O-])[C@@H]1NCCCS1:

conformer,shape,energy above the lowest (kJ/mol)
1,O1-N2-C4-N5 102°; N2 on C4 axial,0.00
2,O1-N2-C4-N5 -125°; N2 on C4 axial,3.73
3,O1-N2-C4-N5 171°,12.69
4,O1-N2-C4-N5 136°; N2 on C4 equatorial,18.74

O=[N+]([O-])[C@@H]1NCNC[C@H]1B(O)O:

conformer,shape,energy above the lowest (kJ/mol)
1,O1-N2-C4-N5 168°; C8-C9-B10-O11 1°; C9-B10-O11-H21 -178°; C9-B10-O12-H22 3°; N2 on C4 axial; B10 on C9 axial,0.00
2,O1-N2-C4-N5 159°; C8-C9-B10-O11 171°; C9-B10-O11-H21 180°; C9-B10-O12-H22 -178°; N2 on C4 axial; B10 on C9 axial,5.20